**Calculated enthalpies of homolysis (isolated molecules, 298.15 K, from a machine-learned potential, ±0.5 kcal/mol)**

**NC=CC=CN**

bond: radicals formed | enthalpy of homolysis (kcal/mol)
C-N: amino radical ([NH2]) + [CH]=CC=CN | 103.7
C-C: [CH]=CN + [CH]=CN | 120.2
N-H: [NH]C=CC=CN + hydrogen atom ([H]) | 78.8
C-H: N[C]=CC=CN + hydrogen atom ([H]) | 107.8
C-H: NC=[C]C=CN + hydrogen atom ([H]) | 101.9

**C=C(C=CCc1ccccc1)C1CCC1**

C-C: C=[C]C1CCC1 + [CH]=CCc1ccccc1 | 113.6
C-C: [CH]=CC(=C)C1CCC1 + benzyl radical ([CH2]c1ccccc1) | 89.3
C-C: [CH2]C=CC(=C)C1CCC1 + phenyl radical ([c]1ccccc1) | 84.1
C-C: C=[C]C=CCc1ccccc1 + [CH]1CCC1 | 92.6
C-H: [CH]=C(C=CCc1ccccc1)C1CCC1 + hydrogen atom ([H]) | 112.3
C-H: C=C([C]=CCc1ccccc1)C1CCC1 + hydrogen atom ([H]) | 103.0
C-H: C=C(C=[C]Cc1ccccc1)C1CCC1 + hydrogen atom ([H]) | 108.2
C-H: C=C(C=C[CH]c1ccccc1)C1CCC1 + hydrogen atom ([H]) | 74.9
C-H: C=C(C=CCc1[c]cccc1)C1CCC1 + hydrogen atom ([H]) | 112.6
C-H: C=C(C=CCc1c[c]ccc1)C1CCC1 + hydrogen atom ([H]) | 112.4
C-H: C=C(C=CCc1cc[c]cc1)C1CCC1 + hydrogen atom ([H]) | 112.8
C-H: C=C(C=CCc1ccccc1)[C]1CCC1 + hydrogen atom ([H]) | 87.3
C-H: C=C(C=CCc1ccccc1)C1[CH]CC1 + hydrogen atom ([H]) | 100.3
C-H: C=C(C=CCc1ccccc1)C1C[CH]C1 + hydrogen atom ([H]) | 100.4